Computed forces (±0.009 eV/Å), one bond to hydrogen stretched or pressed. Atoms in the order of the SMILES, hydrogens last

| molecule | bond | relaxed length (Å) | length (Å) | force on H, away from its neighbour (eV/Å) | energy above the relaxed shape (eV) |
| --- | --- | --- | --- | --- | --- |
| N[C@@H](CCl)C(=O)NCCl | C8–H16 | 1.083 | 1.408 | -4.574 | 1.015 |
| CC/C=C/[C@@H]1C[C@@H]1S | C6–H18 | 1.080 | 1.188 | -2.779 | 0.167 |
| C#CC[C@@H](O)[C@H](O)Cl | O5–H13 | 0.963 | 0.848 | 8.847 | 0.444 |
| C/C=C\[C@@H](C=O)c1ccc(C)cc1 | C11–H24 | 1.089 | 1.416 | -4.513 | 0.999 |
| C#C/C(CCC(=O)O)=N/C | C5–H14 | 1.090 | 1.002 | 3.777 | 0.153 |
| C#CCNC(=S)NC(F)F | C1–H11 | 1.062 | 1.169 | -3.186 | 0.189 |
| C=C[C@@H]1CC[C@@H](c2cccs2)C1 | C3–H16 | 1.091 | 0.959 | 6.290 | 0.361 |
| C#CC(=O)/C=C/[C@@H](O)CCO | O8–H16 | 0.960 | 1.056 | -3.549 | 0.191 |